**Calculated acidities of O=C(O)OCS (isolated molecules, 298.15 K, from a machine-learned potential, ±1.8 kJ/mol)**

{"ion_formed": "O=C([O-])OCS", "atom": "O", "deprotonation_enthalpy_kj_per_mol": 1388}
{"ion_formed": "O=C(O)OC[S-]", "atom": "S", "deprotonation_enthalpy_kj_per_mol": 1432}